# Computed bonds broken and formed (isolated molecules, 298.15 K, bond dissociation enthalpies in kJ/mol, ±2 kJ/mol)

CC(=O)CCCCCl + Br → CC(=O)CC(Br)CCCl + [H][H]: ΔH 48.4 kJ/mol
  broken: C-H in CC(=O)CCCCCl 414.4, Br-H in Br 364.7
  formed: C-Br in CC(=O)CC(Br)CCCl 295.3, H-H in [H][H] 435.4